Pair of linked rings of single atoms of H and Li, H12Li12, calculated:

Start (Å):
Li (3.17, 0.03, -0.02); Li (2.64, 1.59, -0.02); Li (1.54, 2.58, 0.12); Li (0.04, 3.07, 0.03); Li (-1.55, 2.66, -0.01); Li (-2.64, 1.44, 0.04); Li (-2.83, -0.01, 0.06); Li (-2.62, -1.42, -0.09); Li (-1.54, -2.74, 0.01); Li (0.05, -3.07, 0.05); Li (1.55, -2.60, -0.05); Li (2.62, -1.52, 0.06); H (6.36, 0.06, -0.01); H (5.74, 0.01, 1.54); H (4.67, 0.09, 2.58); H (3.15, 0.02, 3.03); H (1.46, 0.01, 2.78); H (0.67, 0.00, 1.62); H (0.12, -0.02, 0.01); H (0.60, -0.01, -1.44); H (1.56, -0.19, -2.74); H (3.10, 0.01, -3.02); H (4.75, -0.04, -2.56); H (5.75, -0.03, -1.56)

Relaxed: Li12 and 6 H2
Energy released: 40.2 eV, ±2%

Heated to 2200 K, 1.5 ps at each temperature: Li8, Li2, 6 H2 and 2 Li